# Conformers (computed, gas phase, atoms numbered as in the SMILES, hydrogens last, ±0.1 kcal/mol)

## C=Cc1cnccc1C(=O)Oc1cccc(C(=O)OC)c1

conformer  shape                                                                                                energy above the lowest (kcal/mol)
1          C1-C2-C3-C4 35°; C7-C8-C9-O10 -164°; C8-C9-O11-C12 -177°; C9-O11-C12-C13 63°; C15-C16-C17-O18 -1°    0.00
2          C1-C2-C3-C4 -34°; C7-C8-C9-O10 161°; C8-C9-O11-C12 178°; C9-O11-C12-C13 -73°; C15-C16-C17-O18 -179°  0.07
3          C1-C2-C3-C4 40°; C7-C8-C9-O10 169°; C8-C9-O11-C12 179°; C9-O11-C12-C13 59°; C15-C16-C17-O18 179°     0.16
4          C1-C2-C3-C4 37°; C7-C8-C9-O10 23°; C8-C9-O11-C12 179°; C9-O11-C12-C13 58°; C15-C16-C17-O18 -1°       0.76
5          C1-C2-C3-C4 36°; C7-C8-C9-O10 29°; C8-C9-O11-C12 179°; C9-O11-C12-C13 -57°; C15-C16-C17-O18 -178°    0.94

## C=Cc1cnccc1C(C)(C)CC

conformer  shape                                                    energy above the lowest (kcal/mol)
1          C1-C2-C3-C4 -43°; C7-C8-C9-C10 8°; C8-C9-C12-C13 -52°    0.00
2          C1-C2-C3-C4 40°; C7-C8-C9-C10 -10°; C8-C9-C12-C13 172°   1.42
3          C1-C2-C3-C4 43°; C7-C8-C9-C10 -135°; C8-C9-C12-C13 -68°  1.56

## C=Cc1cncnc1OC(F)(F)F

conformer  shape                                                   energy above the lowest (kcal/mol)
1          C1-C2-C3-C4 29°; N7-C8-O9-C10 1°; C8-O9-C10-F11 179°    0.00
2          C1-C2-C3-C4 -180°; N7-C8-O9-C10 2°; C8-O9-C10-F11 179°  0.10

## C=Cc1cnnc(C#CC[C@@](C)(CF)c2nnsn2)n1

conformer  shape                                                                                energy above the lowest (kcal/mol)
1          C1-C2-C3-C4 -179°; C9-C10-C11-C12 171°; C10-C11-C13-F14 -61°; C10-C11-C15-N16 56°    0.00
2          C1-C2-C3-C4 -180°; C9-C10-C11-C12 -59°; C10-C11-C13-F14 59°; C10-C11-C15-N16 -175°   0.14
3          C1-C2-C3-C4 -179°; C9-C10-C11-C12 -58°; C10-C11-C13-F14 59°; C10-C11-C15-N16 -176°   0.53
4          C1-C2-C3-C4 180°; C9-C10-C11-C12 177°; C10-C11-C13-F14 -61°; C10-C11-C15-N16 55°     0.59
5          C1-C2-C3-C4 -180°; C9-C10-C11-C12 172°; C10-C11-C13-F14 -60°; C10-C11-C15-N16 -128°  0.76

## C=Cc1cnnc(C(=O)CCl)c1

conformer  shape                                                     energy above the lowest (kcal/mol)
1          C1-C2-C3-C4 175°; N6-C7-C8-O9 178°; C7-C8-C10-Cl11 179°   0.00
2          C1-C2-C3-C4 -10°; N6-C7-C8-O9 -180°; C7-C8-C10-Cl11 178°  0.14
3          C1-C2-C3-C4 -172°; N6-C7-C8-O9 165°; C7-C8-C10-Cl11 -75°  0.48
4          C1-C2-C3-C4 -16°; N6-C7-C8-O9 165°; C7-C8-C10-Cl11 -74°   0.62
5          C1-C2-C3-C4 -7°; N6-C7-C8-O9 -24°; C7-C8-C10-Cl11 -55°    6.86

## C=Cc1cnnc(O)n1

conformer  shape                                  energy above the lowest (kcal/mol)
1          C1-C2-C3-C4 180°; N6-C7-O8-H14 0°      0.00
2          C1-C2-C3-C4 9°; N6-C7-O8-H14 0°        0.75
3          C1-C2-C3-C4 -179°; N6-C7-O8-H14 -180°  1.38
4          C1-C2-C3-C4 1°; N6-C7-O8-H14 -180°     1.95